Tautomeric equilibria, calculated (isolated molecules, 298.15 K, machine-learned potential, ±0.02 eV)

tautomer A	tautomer B	ΔH (A to B) (eV)	ΔG (A to B) (eV)
C=CC1CCC(C(N)=O)C(Br)C1	C=CC1CCC(C(=N)O)C(Br)C1	0.547	0.585
C=CC1CCC(C(N)=O)C(Br)C1	C=CC1CCC(=C(N)O)C(Br)C1	0.942	0.938
C=CC1CCC(C=O)C(C(F)(F)F)C1	C=CC1CCC(=CO)C(C(F)(F)F)C1	0.321	0.334